## Calculated conformers (isolated molecules, atoms numbered as in the SMILES, hydrogens last, machine-learned potential, ±0.004 eV)

### O=CC1=CC(=O)OC1=O

conformer	shape	energy above the lowest (eV)
1	O1-C2-C3-C4 -1°	0.000
2	O1-C2-C3-C4 -178°	0.105

### C#C[C@H]1C[C@H](Br)C(=O)O1

conformer	shape	energy above the lowest (eV)
1	differs in other angles	0.000
2	differs in other angles	0.041

### C#C[C@H]1C[C@@H](Br)C(=O)O1

conformer	shape	energy above the lowest (eV)
1	differs in other angles	0.000
2	differs in other angles	0.008

### C#C[C@H]1C[C@H](Br)OC1=O

conformer	shape	energy above the lowest (eV)
1	differs in other angles	0.000
2	differs in other angles	0.100

### C#C[C@H]1C[C@@H](Br)OC1=O

conformer	shape	energy above the lowest (eV)
1	differs in other angles	0.000
2	differs in other angles	0.034

### C#C[C@H]1C[C@H](C#C)C(=O)O1

conformer	shape	energy above the lowest (eV)
1	differs in other angles	0.000
2	differs in other angles	0.014